Electron affinities of radicals (computed, isolated molecules, 298.15 K, from a machine-learned potential, ±3 kJ/mol)

| radical | anion | electron affinity (kJ/mol) |
| --- | --- | --- |
| [O]Cc1nc(C(F)(F)F)co1 | [O-]Cc1nc(C(F)(F)F)co1 | 251.1 |
| CCOC(=O)[N]CC(C)(C)C | CCOC(=O)[N-]CC(C)(C)C | 256.8 |
| CSc1c(N(C=O)[N]CN)cc(C)nc1SCN | CSc1c(N(C=O)[N-]CN)cc(C)nc1SCN | 193.4 |
| CSc1c(N(C=O)NC[NH])cc(C)nc1SCN | CSc1c(N(C=O)NC[NH-])cc(C)nc1SCN | 163.9 |
| [CH2]C(=O)Nc1cccc([N+](=O)[O-])c1N(C)C | [CH2-]C(=O)Nc1cccc([N+](=O)[O-])c1N(C)C | 211.9 |
| CC(=O)[N]c1cccc([N+](=O)[O-])c1N(C)C | CC(=O)[N-]c1cccc([N+](=O)[O-])c1N(C)C | 280.5 |